## Heats of reaction, computed (gas phase, 298.15 K, machine-learned potential, ±0.6 kcal/mol)

reaction: type | ΔH (kcal/mol)
- COC1CC(Cl)CCCO1 + Cl ⇌ COC1CCCCCO1 + ClCl: reverse of the chlorination of a saturated carbon | 31.1
- COC1CCCCC(Cl)O1 + Cl ⇌ COC1CCCCCO1 + ClCl: reverse of the chlorination of a saturated carbon | 33.3
- COC1CC(Cl)CCNN1 + Cl ⇌ COC1CCCCNN1 + ClCl: reverse of the chlorination of a saturated carbon | 31.0
- COC1CCCC(Cl)NN1 + Cl ⇌ COC1CCCCNN1 + ClCl: reverse of the chlorination of a saturated carbon | 36.3
- COC1(Cl)CCCN1 + Cl ⇌ COC1CCCN1 + ClCl: reverse of the chlorination of a saturated carbon | 36.6
- COC1CC(Cl)CN1 + Cl ⇌ COC1CCCN1 + ClCl: reverse of the chlorination of a saturated carbon | 30.5
- COC1CCCOC2NCS(=O)C12 + O ⇌ COC1CCCOC2NCSC12 + OO: reverse of the oxidation of the sulfur atom with hydrogen peroxide | 51.6
- COC1CC(Cl)COC2NCSC12 + Cl ⇌ COC1CCCOC2NCSC12 + ClCl: reverse of the chlorination of a saturated carbon | 32.0
- COC1CCCOC(Cl)C1 + Cl ⇌ COC1CCCOCC1 + ClCl: reverse of the chlorination of a saturated carbon | 35.1
- ClCOC1CCCOCC1 + Cl ⇌ COC1CCCOCC1 + ClCl: reverse of the chlorination of a saturated carbon | 32.8
- COC1CCCOC(Cl)S1 + Cl ⇌ COC1CCCOCS1 + ClCl: reverse of the chlorination of a saturated carbon | 30.7
- ClCOC1CCCOCS1 + Cl ⇌ COC1CCCOCS1 + ClCl: reverse of the chlorination of a saturated carbon | 32.0